Enthalpies of isomers of C10H17FN4O2S, computed (isolated molecules, 298.15 K, from a machine-learned potential, ±3 kJ/mol)

isomer: relative enthalpy (kJ/mol)
- CC(C)OCc1cnc(SCF)nc1C(N)(N)O: 0.0
- CS[C@H](C/C(N)=N/O)[C@](C)(CF)n1nccc1O: 169.4
- Cn1nc(F)c(S(=O)(=O)CNCC2CCCC2)n1: 179.1